Conformers of C=C[C@@H](OC/C=C\Cl)[S@@](C)=O, computed (gas phase, atoms numbered as in the SMILES, hydrogens last, from a machine-learned potential, ±0.4 kJ/mol):

conformer: shape | energy above the lowest (kJ/mol)
1: C1-C2-C3-O4 2°; C2-C3-O4-C5 -111°; C3-O4-C5-C6 -71°; O4-C5-C6-C7 118°; C2-C3-S9-C10 -62° | 0.0
2: C1-C2-C3-O4 5°; C2-C3-O4-C5 -156°; C3-O4-C5-C6 -177°; O4-C5-C6-C7 134°; C2-C3-S9-C10 -58° | 1.3
3: C1-C2-C3-O4 135°; C2-C3-O4-C5 -150°; C3-O4-C5-C6 75°; O4-C5-C6-C7 -114°; C2-C3-S9-C10 76° | 2.0
4: C1-C2-C3-O4 5°; C2-C3-O4-C5 -149°; C3-O4-C5-C6 81°; O4-C5-C6-C7 138°; C2-C3-S9-C10 -57° | 3.8